## Calculated electron affinities of radicals (isolated molecules, 298.15 K, ±0.6 kcal/mol)

radical                         anion                            electron affinity (kcal/mol)
CSC1=Nc2ccc(C(C)(C)C)cc2[N]1    CSc1nc2ccc(C(C)(C)C)cc2[n-]1     68.3
[CH2]C(=O)c1ccc2nc(SC)[nH]c2c1  [CH2-]C(=O)c1ccc2nc(SC)[nH]c2c1  48.2
CSC1=Nc2ccc(C(C)=O)cc2[N]1      CSc1nc2ccc(C(C)=O)cc2[n-]1       77.8
CSC1=Nc2ccc(C(C)C)cc2[N]1       CSc1nc2ccc(C(C)C)cc2[n-]1        68.4
CSC1=Nc2ccc(C(F)(F)F)cc2[N]1    CSc1nc2ccc(C(F)(F)F)cc2[n-]1     79.5